Distorted molecules, calculated positions (Å) and forces (eV/Å, ±0.009). Atoms in the order of the SMILES, hydrogens last

# Cc1ccc(N[C@H](CC(=O)O)C(=O)O)cc1

Energy above the relaxed shape: 9.864 eV

C1: at (-1.425, 1.557, 4.144); force (1.472, 3.527, 5.659)
C2: at (-0.642, 1.227, 3.058); force (-3.708, -2.238, -9.732)
C3: at (0.698, 1.278, 2.778); force (-0.374, 1.854, 7.231)
C4: at (1.419, 0.825, 1.813); force (1.170, -2.374, -7.449)
C5: at (0.725, 0.404, 0.591); force (-0.060, -0.732, -0.274)
N6: at (1.355, -0.085, -0.579); force (6.908, 2.477, 5.877)
C7: at (0.835, -0.205, -1.792); force (-4.588, -1.811, -0.918)
C8: at (0.242, -1.775, -1.908); force (-7.159, 9.318, 2.197)
C9: at (-0.964, -1.745, -2.870); force (9.391, -25.414, 33.472)
O10: at (-1.127, -1.249, -3.690); force (-7.879, 22.011, -33.792)
O11: at (-1.551, -3.125, -2.634); force (-1.571, 2.214, -1.738)
C12: at (1.772, 0.120, -2.821); force (4.897, -0.011, -0.341)
O13: at (2.946, 0.476, -2.527); force (-3.265, -0.570, -1.463)
O14: at (1.422, -0.184, -4.056); force (-3.205, -0.721, -1.508)
C15: at (-0.636, 0.344, 0.583); force (-2.386, 3.012, 6.917)
C16: at (-1.509, 0.783, 1.785); force (13.021, 0.656, 0.957)
H17: at (-1.261, 0.840, 4.925); force (-0.537, -0.703, 0.609)
H18: at (-2.435, 1.848, 4.069); force (-1.168, -0.322, -0.742)
H19: at (-0.978, 2.502, 4.700); force (-0.577, -1.374, -0.978)
H20: at (1.244, 1.594, 3.697); force (0.053, 0.003, -0.670)
H21: at (2.490, 0.753, 1.684); force (0.117, 0.432, 0.824)
H22: at (2.423, 0.290, -0.587); force (-3.256, -1.337, -0.463)
H23: at (-0.020, 0.513, -1.896); force (-0.006, -0.599, -0.265)
H24: at (-0.171, -1.927, -0.908); force (0.092, -0.025, -0.120)
H25: at (0.935, -2.383, -2.014); force (6.126, -5.774, -1.932)
H26: at (-2.199, -3.122, -3.407); force (0.887, -0.679, 1.501)
H27: at (0.380, -0.515, -4.189); force (3.914, 1.546, 0.944)
H28: at (-1.296, -0.016, -0.054); force (-1.952, -1.759, -3.909)
H29: at (-2.459, 0.694, 1.844); force (-6.356, -0.607, 0.102)

# Clc1ccc(/C=C/C=C\C=C/c2ccco2)cc1

Energy above the relaxed shape: 2.724 eV

Cl1: at (1.627, 3.129, 6.796); force (0.646, 0.307, 1.683)
C2: at (1.259, 2.836, 5.199); force (-1.536, -1.794, -0.824)
C3: at (0.566, 3.776, 4.491); force (0.075, 2.859, -2.007)
C4: at (0.271, 3.667, 3.136); force (0.552, -5.867, 0.992)
C5: at (0.375, 2.274, 2.562); force (0.306, 3.293, -0.291)
C6: at (-0.014, 2.081, 1.165); force (-0.458, -0.368, -0.488)
C7: at (-0.013, 0.922, 0.456); force (1.114, -0.843, 1.523)
C8: at (-0.485, 0.835, -0.907); force (0.285, -1.826, 0.277)
C9: at (-0.516, -0.333, -1.651); force (-0.583, 2.173, -1.169)
C10: at (-0.098, -1.632, -1.280); force (1.381, 6.126, 7.769)
C11: at (-0.037, -2.701, -1.889); force (0.204, -7.561, -4.783)
C12: at (-0.398, -2.977, -3.221); force (-3.043, -1.880, -6.400)
C13: at (-0.531, -4.187, -4.078); force (1.412, 3.515, 4.206)
C14: at (-1.087, -3.740, -5.284); force (0.521, -6.427, -3.552)
C15: at (-1.334, -2.454, -5.309); force (0.596, 0.150, 2.906)
O16: at (-1.015, -1.990, -4.070); force (0.942, 1.395, 1.554)
C17: at (0.969, 1.295, 3.317); force (0.208, -0.915, 1.284)
C18: at (1.309, 1.554, 4.686); force (0.883, -0.465, -1.773)
H19: at (0.421, 4.765, 4.893); force (0.007, 0.100, 0.475)
H20: at (-0.187, 4.376, 2.551); force (-0.881, 1.757, -0.943)
H21: at (-0.426, 2.926, 0.628); force (0.006, 0.359, 0.209)
H22: at (0.453, 0.035, 1.010); force (-0.939, 1.030, -1.252)
H23: at (-0.869, 1.764, -1.293); force (-0.045, -0.011, -0.413)
H24: at (-0.859, -0.262, -2.693); force (-0.009, 0.189, 0.591)
H25: at (0.318, -1.734, -0.214); force (-0.789, 0.457, -1.394)
H26: at (0.292, -3.657, -1.487); force (0.215, 0.420, 0.625)
H27: at (-0.135, -5.091, -3.630); force (-0.349, -0.315, -0.955)
H28: at (-1.184, -4.542, -6.160); force (-0.067, 2.256, 1.841)
H29: at (-1.798, -1.833, -5.994); force (-0.544, 1.190, -0.875)
H30: at (1.148, 0.290, 2.845); force (-0.232, 1.077, 0.925)
H31: at (1.773, 0.783, 5.263); force (0.119, -0.382, 0.257)